Bond strengths, calculated (gas phase, 298.15 K, from a machine-learned potential, ±0.5 kcal/mol)

C#CCOc1cccc(O)c1

bond	radicals formed	bond dissociation enthalpy (kcal/mol)
C-O	C#C[CH2] + [O]c1cccc(O)c1	51.9
C-H	C#C[CH]Oc1cccc(O)c1 + hydrogen atom, [H]	86.3
O-H	C#CCOc1cccc([O])c1 + hydrogen atom, [H]	86.6
C-O	C#CC[O] + Oc1c[c]ccc1	102.2
C-O	C#CCOc1c[c]ccc1 + hydroxyl radical, [OH]	111.5
C-H	C#CCOc1c[c]cc(O)c1 + hydrogen atom, [H]	112.7
C-H	C#CCOc1[c]c(O)ccc1 + hydrogen atom, [H]	113.8
C-H	C#CCOc1[c]ccc(O)c1 + hydrogen atom, [H]	113.8
C-H	C#CCOc1cc[c]c(O)c1 + hydrogen atom, [H]	114.3
C-C	[C]#C + [CH2]Oc1cccc(O)c1	119.8
C-H	[C]#CCOc1cccc(O)c1 + hydrogen atom, [H]	133.5

CN(C)C(=O)CP(C)C

bond	radicals formed	bond dissociation enthalpy (kcal/mol)
C-P	[CH2]C(=O)N(C)C + C[P]C	71.4
C-P	C[P]CC(=O)N(C)C + methyl radical, [CH3]	74.0
C-C	CN(C)[C]=O + [CH2]P(C)C	81.2
C-N	methyl radical, [CH3] + C[N]C(=O)CP(C)C	87.9
C-N	C[N]C + CP(C)C[C]=O	90.1
C-H	CN(C)C(=O)[CH]P(C)C + hydrogen atom, [H]	91.7
C-H	[CH2]N(C)C(=O)CP(C)C + hydrogen atom, [H]	92.7
C-H	[CH2]P(C)CC(=O)N(C)C + hydrogen atom, [H]	98.1

CCC1CCC(C(C)C)CC1C(=O)O

bond	radicals formed	bond dissociation enthalpy (kcal/mol)
C-C	CCC1CC[CH]CC1C(=O)O + isopropyl radical, C[CH]C	86.3
C-C	C[CH]C1CCC(CC)C(C(=O)O)C1 + methyl radical, [CH3]	87.1
C-C	ethyl radical, [CH2]C + CC(C)C1CC[CH]C(C(=O)O)C1	88.4
C-C	methyl radical, [CH3] + [CH2]C1CCC(C(C)C)CC1C(=O)O	89.3
C-H	CCC1CCC(C(C)C)C[C]1C(=O)O + hydrogen atom, [H]	91.5
C-C	CCC1[CH]CC(C(C)C)CC1 + O=[C]O	91.8
C-H	CCC1CCC([C](C)C)CC1C(=O)O + hydrogen atom, [H]	96.4
C-H	CCC1CC[C](C(C)C)CC1C(=O)O + hydrogen atom, [H]	97.2
C-H	CC[C]1CCC(C(C)C)CC1C(=O)O + hydrogen atom, [H]	98.1
C-H	C[CH]C1CCC(C(C)C)CC1C(=O)O + hydrogen atom, [H]	98.6
C-H	CCC1[CH]CC(C(C)C)CC1C(=O)O + hydrogen atom, [H]	98.7
C-H	CCC1C[CH]C(C(C)C)CC1C(=O)O + hydrogen atom, [H]	98.9
C-H	CCC1CCC(C(C)C)[CH]C1C(=O)O + hydrogen atom, [H]	99.5
C-H	[CH2]CC1CCC(C(C)C)CC1C(=O)O + hydrogen atom, [H]	101.2
C-H	[CH2]C(C)C1CCC(CC)C(C(=O)O)C1 + hydrogen atom, [H]	101.3
C-O	CCC1CCC(C(C)C)CC1[C]=O + hydroxyl radical, [OH]	108.9
O-H	CCC1CCC(C(C)C)CC1C([O])=O + hydrogen atom, [H]	108.9

C=CCC(=NO)c1ccc(OC)cc1

bond	radicals formed	bond dissociation enthalpy (kcal/mol)
N-O	C=CCC(=[N])c1ccc(OC)cc1 + hydroxyl radical, [OH]	62.6
C-O	C=CCC(=NO)c1ccc([O])cc1 + methyl radical, [CH3]	63.0
C-C	allyl radical, [CH2]C=C + COc1ccc([C]=NO)cc1	79.8
C-H	C=C[CH]C(=NO)c1ccc(OC)cc1 + hydrogen atom, [H]	82.9
O-H	C=CCC(=N[O])c1ccc(OC)cc1 + hydrogen atom, [H]	83.9
C-C	vinyl radical, [CH]=C + [CH2]C(=NO)c1ccc(OC)cc1	88.3
C-H	[CH2]Oc1ccc(C(CC=C)=NO)cc1 + hydrogen atom, [H]	97.7
C-O	C=CCC(=NO)c1cc[c]cc1 + methoxy radical, C[O]	102.3
C-H	C=[C]CC(=NO)c1ccc(OC)cc1 + hydrogen atom, [H]	107.9
C-H	[CH]=CCC(=NO)c1ccc(OC)cc1 + hydrogen atom, [H]	111.0
C-H	C=CCC(=NO)c1[c]cc(OC)cc1 + hydrogen atom, [H]	111.6
C-C	C=CC[C]=NO + COc1cc[c]cc1	112.1
C-H	C=CCC(=NO)c1c[c]c(OC)cc1 + hydrogen atom, [H]	112.5

CCc1cccc(C(=O)NCCO)c1

bond	radicals formed	bond dissociation enthalpy (kcal/mol)
C-C	methyl radical, [CH3] + [CH2]c1cccc(C(=O)NCCO)c1	78.0
C-C	[CH2]NC(=O)c1cccc(CC)c1 + [CH2]O	82.0
C-H	C[CH]c1cccc(C(=O)NCCO)c1 + hydrogen atom, [H]	87.5
C-H	CCc1cccc(C(=O)NC[CH]O)c1 + hydrogen atom, [H]	92.6
C-H	CCc1cccc(C(=O)N[CH]CO)c1 + hydrogen atom, [H]	93.3
C-N	CCc1cccc([C]=O)c1 + [NH]CCO	96.5
C-N	CCc1cccc(C([NH])=O)c1 + [CH2]CO	96.8
C-O	[CH2]CNC(=O)c1cccc(CC)c1 + hydroxyl radical, [OH]	96.8
C-H	[CH2]Cc1cccc(C(=O)NCCO)c1 + hydrogen atom, [H]	101.9
C-C	CCc1c[c]ccc1 + O=[C]NCCO	102.2
C-C	ethyl radical, [CH2]C + O=C(NCCO)c1c[c]ccc1	102.9
N-H	CCc1cccc(C(=O)[N]CCO)c1 + hydrogen atom, [H]	105.8
O-H	CCc1cccc(C(=O)NCC[O])c1 + hydrogen atom, [H]	105.9
C-H	CCc1[c]c(C(=O)NCCO)ccc1 + hydrogen atom, [H]	110.7
C-H	CCc1cc[c]c(C(=O)NCCO)c1 + hydrogen atom, [H]	110.9
C-H	CCc1[c]ccc(C(=O)NCCO)c1 + hydrogen atom, [H]	112.8
C-H	CCc1c[c]cc(C(=O)NCCO)c1 + hydrogen atom, [H]	112.8

Fc1cccc(OCS)c1

bond	radicals formed	bond dissociation enthalpy (kcal/mol)
C-O	[O]c1cccc(F)c1 + [CH2]S	60.7
C-S	[CH2]Oc1cccc(F)c1 + sulfanyl radical, [SH]	72.2
S-H	Fc1cccc(OC[S])c1 + hydrogen atom, [H]	87.1
C-H	Fc1cccc(O[CH]S)c1 + hydrogen atom, [H]	94.0
C-O	Fc1c[c]ccc1 + [O]CS	100.4
C-H	Fc1cc[c]c(OCS)c1 + hydrogen atom, [H]	112.9
C-H	Fc1c[c]cc(OCS)c1 + hydrogen atom, [H]	113.1
C-H	Fc1[c]c(OCS)ccc1 + hydrogen atom, [H]	114.6
C-H	Fc1[c]ccc(OCS)c1 + hydrogen atom, [H]	116.2
C-F	fluorine atom, [F] + SCOc1c[c]ccc1	126.4

O=C(Cl)Cc1ccc(Cl)cc1

bond	radicals formed	bond dissociation enthalpy (kcal/mol)
C-C	O=[C]Cl + [CH2]c1ccc(Cl)cc1	73.3
C-H	O=C(Cl)[CH]c1ccc(Cl)cc1 + hydrogen atom, [H]	83.0
C-Cl	O=[C]Cc1ccc(Cl)cc1 + chlorine atom, [Cl]	84.1
C-Cl	O=C(Cl)Cc1cc[c]cc1 + chlorine atom, [Cl]	96.9
C-C	[CH2]C(=O)Cl + Clc1cc[c]cc1	98.0
C-H	O=C(Cl)Cc1[c]cc(Cl)cc1 + hydrogen atom, [H]	113.2
C-H	O=C(Cl)Cc1c[c]c(Cl)cc1 + hydrogen atom, [H]	114.7

Oc1cc(Cl)n[nH]1

bond	radicals formed	bond dissociation enthalpy (kcal/mol)
O-H	[O]c1cc(Cl)n[nH]1 + hydrogen atom, [H]	77.5
N-H	OC1=CC(Cl)=N[N]1 + hydrogen atom, [H]	93.8
C-Cl	Oc1c[c]n[nH]1 + chlorine atom, [Cl]	99.4
C-O	hydroxyl radical, [OH] + Clc1c[c][nH]n1	116.0
C-H	Oc1[c]c(Cl)n[nH]1 + hydrogen atom, [H]	122.4